Distorted molecules: calculated positions (Å) and forces (eV/Å, ±0.009); atoms in the order of the SMILES, hydrogens last

CC(=O)C[C@@H](Cc1ccc(F)cc1)OC(C)=O

Energy above the relaxed shape: 5.108 eV

{"atoms": ["C", "C", "O", "C", "C", "C", "C", "C", "C", "C", "F", "C", "C", "O", "C", "C", "O", "H", "H", "H", "H", "H", "H", "H", "H", "H", "H", "H", "H", "H", "H", "H"],
 "positions": [[-3.016, 1.055, 1.389], [-2.084, -0.11, 1.322], [-2.361, -1.274, 1.623], [-0.654, 0.246, 1.281], [0.325, -0.945, 1.236], [0.072, -1.739, -0.082], [-0.099, -0.843, -1.39], [-1.407, -0.683, -1.849], [-1.617, 0.044, -3.016], [-0.61, 0.763, -3.475], [-0.794, 1.545, -4.612], [0.819, 0.436, -3.07], [1.0, -0.388, -1.988], [1.683, -0.361, 1.08], [2.223, 0.045, 2.155], [3.673, 0.597, 1.96], [1.875, -0.148, 3.343], [-2.755, 1.835, 2.055], [-4.049, 0.576, 1.553], [-2.996, 1.471, 0.193], [-0.37, 0.893, 2.251], [-0.628, 1.0, 0.568], [0.223, -1.622, 1.967], [-0.861, -2.219, 0.089], [1.081, -2.29, -0.315], [-2.116, -1.182, -1.496], [-2.545, 0.327, -3.425], [1.689, 1.083, -3.564], [1.875, -0.413, -1.731], [4.181, 0.806, 2.849], [4.225, -0.298, 1.428], [3.638, 1.356, 1.363]],
 "forces": [[-2.545, -1.502, -4.726], [0.804, -1.34, 3.337], [-0.852, 1.021, -1.033], [1.275, 0.446, 3.52], [-0.271, 3.37, -5.591], [2.877, 1.769, -1.637], [-2.633, -3.196, 4.122], [6.392, 3.389, -3.464], [-1.12, 0.519, 1.333], [5.888, 0.216, -2.329], [0.264, -0.657, 1.535], [-1.743, 3.592, -2.531], [-7.027, 2.99, -4.981], [-2.331, -1.101, -1.342], [3.747, 0.296, 5.874], [-0.881, -6.736, 0.351], [-0.649, 0.379, -2.88], [0.328, 0.551, 0.561], [1.4, 1.253, -0.077], [-0.244, -0.716, 3.291], [-0.983, -1.518, -1.603], [1.247, 0.969, -2.029], [0.087, -1.809, 3.247], [-0.197, -1.337, -0.03], [-2.353, 0.023, 0.786], [-5.832, -4.016, 3.392], [-1.347, -0.415, -0.292], [-2.035, -1.76, 1.049], [9.209, -1.269, 3.531], [0.238, 0.22, 1.419], [-0.859, 1.858, 0.876], [0.15, 4.512, -3.68]]}

C=C(N)CO/C=C/C(C)(C)C

Energy above the relaxed shape: 2.465 eV

{"atoms": ["C", "C", "N", "C", "O", "C", "C", "C", "C", "C", "C", "H", "H", "H", "H", "H", "H", "H", "H", "H", "H", "H", "H", "H", "H", "H", "H", "H"],
 "positions": [[-2.472, -1.538, -3.498], [-2.386, -1.605, -2.137], [-3.188, -2.378, -1.306], [-1.279, -1.101, -1.439], [-1.709, -0.262, -0.378], [-0.734, 0.272, 0.538], [0.582, 0.162, 0.276], [1.556, 0.937, 1.327], [2.441, -0.053, 1.867], [2.381, 1.923, 0.412], [0.897, 1.707, 2.355], [-1.704, -0.939, -4.007], [-3.369, -1.987, -4.005], [-4.081, -2.545, -1.812], [-3.359, -1.938, -0.455], [-0.512, -1.777, -1.032], [-0.724, -0.344, -2.16], [-1.302, 0.857, 1.338], [0.977, -0.288, -0.475], [3.18, 0.381, 2.446], [1.931, -0.898, 2.489], [2.915, -0.726, 1.084], [3.069, 2.274, 1.047], [2.893, 1.353, -0.341], [1.749, 2.667, 0.03], [1.502, 2.092, 3.081], [0.224, 2.541, 2.014], [0.295, 0.927, 2.985]],
 "forces": [[-0.79, 0.062, 0.995], [-1.381, -1.809, -2.134], [-1.755, -1.032, -2.757], [4.832, 4.546, 0.085], [-0.103, 0.495, 2.155], [-1.548, -0.601, -2.127], [-2.821, 4.919, 7.822], [-0.95, 0.026, -5.453], [0.188, -5.302, 0.14], [-1.963, -3.124, -0.198], [-4.694, -1.237, 1.072], [-0.694, -0.524, -0.019], [1.287, 0.551, 0.298], [0.812, -0.124, 0.965], [-0.289, 0.807, 1.619], [-0.546, -0.409, -0.342], [-0.56, -1.663, 1.05], [1.299, -1.074, -1.263], [2.435, -2.8, -4.611], [1.716, 0.689, 1.277], [0.448, 1.783, -0.639], [-0.234, 1.19, 0.569], [2.794, 1.96, 2.094], [0.063, -0.059, -0.602], [-0.678, 1.017, -0.672], [2.211, 1.172, 1.544], [0.516, -0.981, 0.136], [0.404, 1.523, -1.004]]}

O=[N+]([O-])c1ccc(/C=C\C=N/c2ccco2)cc1

Energy above the relaxed shape: 2.397 eV

{"atoms": ["O", "N", "O", "C", "C", "C", "C", "C", "C", "C", "N", "C", "C", "C", "C", "O", "C", "C", "H", "H", "H", "H", "H", "H", "H", "H", "H", "H"],
 "positions": [[0.409, -0.829, 6.35], [1.108, -0.911, 5.277], [2.29, -1.259, 5.374], [0.382, -0.796, 3.99], [-0.988, -0.511, 3.914], [-1.569, -0.37, 2.661], [-0.777, -0.607, 1.471], [-1.579, -0.314, 0.273], [-1.075, 0.289, -0.957], [0.237, 0.863, -0.958], [0.943, 1.38, -2.009], [0.548, 1.005, -3.32], [1.224, 1.528, -4.476], [0.484, 1.039, -5.609], [-0.426, 0.159, -5.093], [-0.502, 0.27, -3.692], [0.479, -0.877, 1.627], [1.168, -0.966, 2.767], [-1.479, -0.382, 4.872], [-2.626, -0.093, 2.59], [-2.522, -0.714, 0.146], [-1.596, 0.224, -1.783], [0.785, 1.175, -0.048], [2.068, 2.21, -4.439], [0.728, 1.187, -6.624], [-1.317, -0.331, -5.551], [1.144, -0.983, 0.71], [2.178, -1.337, 2.871]],
 "forces": [[0.732, 0.437, -2.638], [-1.188, -1.296, 3.445], [-0.842, 0.729, -1.528], [2.065, -0.076, -2.101], [0.863, 0.12, 0.722], [0.512, -0.662, -0.064], [-7.457, 2.629, 1.316], [3.891, 1.511, -4.273], [2.138, -1.785, 7.783], [2.258, 2.573, -1.829], [-2.415, -2.769, 0.141], [2.645, 3.136, -0.648], [-1.549, -0.723, 1.437], [0.759, -0.858, 1.964], [-2.07, 0.683, 0.04], [0.207, -1.109, -1.224], [6.056, -1.0, -4.307], [-0.939, -0.528, 5.301], [-0.314, 0.085, -0.321], [0.484, -0.187, -0.079], [-1.934, -0.727, 0.418], [-2.71, -0.039, -3.832], [-0.969, -0.585, -0.177], [-0.269, -0.287, -0.011], [0.014, 0.079, -0.831], [1.152, 0.322, 0.561], [-1.154, -0.098, 0.965], [0.038, 0.426, -0.231]]}

NC/C=C/C=N\C(F)(F)F

Energy above the relaxed shape: 5.847 eV

{"atoms": ["N", "C", "C", "C", "C", "N", "C", "F", "F", "F", "H", "H", "H", "H", "H", "H", "H"],
 "positions": [[-0.712, 0.264, -2.6], [-0.02, -0.903, -2.447], [0.436, -1.101, -0.746], [0.281, -0.311, 0.087], [0.636, -0.678, 1.567], [0.381, -0.018, 2.584], [-0.226, 1.267, 2.754], [-1.565, 1.01, 2.24], [0.426, 2.201, 1.623], [-0.3, 1.784, 4.013], [-1.781, 0.371, -1.982], [-0.24, 1.101, -2.255], [0.805, -0.835, -2.928], [-0.621, -1.697, -2.652], [1.055, -1.958, -0.572], [-0.414, 0.777, -0.082], [1.356, -1.546, 1.585]],
 "forces": [[-5.703, 3.602, 1.531], [-2.731, 0.51, 7.854], [2.393, -10.212, -14.292], [-4.698, 12.938, 12.625], [0.89, 0.876, -4.13], [0.748, 2.06, 4.211], [-1.713, -1.633, -4.375], [2.31, 1.878, 1.669], [-1.85, -1.708, 4.078], [0.676, -0.913, -3.628], [4.237, -0.919, -2.368], [0.168, -0.416, -0.253], [5.555, -0.098, -3.248], [-1.244, -2.381, -0.78], [0.023, -0.78, 0.025], [2.169, -3.271, 0.544], [-1.231, 0.469, 0.536]]}

CC1=C[C@@H]1N(C)C

Energy above the relaxed shape: 0.298 eV

{"atoms": ["C", "C", "C", "C", "N", "C", "C", "H", "H", "H", "H", "H", "H", "H", "H", "H", "H", "H"],
 "positions": [[1.936, -1.077, -1.62], [1.423, 0.063, -0.761], [1.607, 1.049, 0.064], [0.16, 0.672, -0.272], [-0.607, -0.055, 0.77], [-1.218, 0.904, 1.68], [-1.615, -0.885, 0.107], [3.062, -1.017, -1.603], [1.616, -1.978, -1.201], [1.548, -0.927, -2.597], [2.189, 1.711, 0.636], [-0.428, 1.304, -0.883], [-1.909, 1.576, 1.18], [-1.773, 0.353, 2.49], [-0.446, 1.493, 2.185], [-1.135, -1.559, -0.526], [-2.157, -1.402, 0.9], [-2.334, -0.257, -0.46]],
 "forces": [[1.743, 2.72, 1.195], [0.23, -0.784, -0.488], [-1.467, -0.601, -0.792], [1.193, -0.969, 1.968], [0.443, 0.568, -0.895], [-0.12, -0.954, 1.043], [-0.813, 1.746, 1.594], [-1.192, -0.283, -0.266], [-0.496, -1.497, 0.474], [-0.184, -0.172, -0.96], [0.607, 0.448, 0.412], [-0.673, 0.72, -0.764], [-0.306, 0.295, -0.178], [0.417, 0.487, -0.834], [-0.057, -0.073, -0.228], [0.648, -1.157, -1.053], [-0.102, -0.18, -0.263], [0.126, -0.314, 0.034]]}

C=CCC[C@@H](C=C)CC=C

Energy above the relaxed shape: 11.191 eV

{"atoms": ["C", "C", "C", "C", "C", "C", "C", "C", "C", "C", "H", "H", "H", "H", "H", "H", "H", "H", "H", "H", "H", "H", "H", "H", "H", "H"],
 "positions": [[-1.894, -0.856, 3.916], [-1.638, 0.318, 2.934], [-0.327, 0.144, 1.914], [-0.928, 0.427, 0.53], [0.321, 0.352, -0.476], [0.965, -0.995, -0.522], [2.286, -1.245, -0.111], [-0.348, 0.496, -1.757], [0.867, 1.005, -2.848], [0.784, 0.272, -4.002], [-2.649, -0.423, 4.349], [-1.341, -1.478, 3.83], [-1.932, 1.211, 2.961], [0.257, 0.83, 2.345], [0.078, -1.04, 2.236], [-1.341, 1.173, 0.57], [-1.667, -0.408, 0.329], [0.884, 1.218, 0.007], [0.463, -1.758, -0.772], [2.733, -2.037, -0.061], [2.866, -0.191, 0.191], [-0.859, 1.602, -1.771], [-1.097, -0.085, -2.077], [1.533, 1.735, -2.719], [1.637, 0.304, -4.745], [0.204, -0.599, -4.091]],
 "forces": [[-7.54, 19.119, -5.784], [5.641, -12.635, 1.509], [-5.466, -5.246, 2.406], [9.455, -16.936, 0.394], [-2.496, -0.377, 2.651], [7.651, 4.679, 4.085], [-6.326, 13.136, -0.608], [4.622, 10.326, -2.404], [-6.054, -6.727, -1.898], [3.538, 1.483, 0.466], [-4.14, 0.222, 3.898], [11.156, -14.132, -1.11], [-3.334, 6.824, 0.565], [3.022, 2.626, 0.775], [-0.922, 3.598, -1.624], [-7.4, 14.338, 0.032], [0.782, 0.922, 0.02], [0.184, -1.169, -1.731], [-4.245, -5.476, -2.077], [4.652, -8.654, 0.332], [-1.24, -3.162, -0.665], [0.468, -2.359, 0.467], [-1.934, -2.929, -1.315], [2.214, 2.796, 1.062], [-1.245, 0.391, 0.565], [-1.045, -0.662, -0.014]]}

C=C[C@@H](S/C=C/C#CC)C(=C)C

Energy above the relaxed shape: 0.334 eV

{"atoms": ["C", "C", "C", "S", "C", "C", "C", "C", "C", "C", "C", "C", "H", "H", "H", "H", "H", "H", "H", "H", "H", "H", "H", "H", "H", "H"],
 "positions": [[2.751, -0.694, 3.279], [2.19, -1.229, 2.197], [1.078, -0.571, 1.438], [1.738, -0.264, -0.251], [0.47, 0.555, -1.029], [0.517, 1.44, -1.967], [-0.59, 2.007, -2.657], [-1.512, 2.51, -3.257], [-2.633, 3.108, -3.975], [-0.182, -1.396, 1.4], [-1.345, -0.844, 1.757], [-0.075, -2.824, 0.952], [3.548, -1.198, 3.805], [2.425, 0.263, 3.666], [2.538, -2.184, 1.821], [0.863, 0.399, 1.885], [-0.613, 0.19, -0.686], [1.508, 1.769, -2.254], [-2.283, 3.882, -4.656], [-3.165, 2.358, -4.557], [-3.338, 3.562, -3.28], [-2.262, -1.417, 1.739], [-1.404, 0.185, 2.08], [-1.062, -3.271, 0.86], [0.433, -2.89, -0.01], [0.499, -3.413, 1.668]],
 "forces": [[-0.017, 0.029, 0.011], [0.033, -0.014, -0.082], [-0.204, 0.098, -0.019], [1.267, -0.349, 0.187], [-4.488, -2.754, 2.953], [1.111, 2.118, -2.211], [-0.098, -0.088, 0.105], [0.03, -0.026, 0.025], [0.013, 0.009, -0.017], [-0.002, -0.007, 0.011], [0.003, -0.033, -0.028], [-0.003, 0.025, 0.007], [0.004, -0.015, 0.002], [0.001, -0.005, -0.008], [0.004, 0.004, 0.005], [-0.004, 0.003, -0.004], [2.308, 0.747, -0.665], [0.031, 0.248, -0.289], [-0.005, -0.009, 0.007], [0.009, 0.005, 0.01], [0.003, -0.003, 0.003], [0.0, 0.007, 0.0], [0.004, 0.02, 0.003], [-0.006, -0.002, -0.003], [0.001, -0.001, -0.005], [0.004, -0.008, 0.003]]}

C#CCC(=O)CC=O

Energy above the relaxed shape: 3.835 eV

{"atoms": ["C", "C", "C", "C", "O", "C", "C", "O", "H", "H", "H", "H", "H", "H"],
 "positions": [[1.514, -1.937, 0.934], [0.971, -0.737, 0.966], [0.719, 0.66, 0.962], [0.351, 1.308, -0.295], [0.435, 2.383, -0.378], [-0.402, 0.412, -1.255], [-1.797, -0.387, -0.756], [-2.089, 0.046, 0.377], [1.778, -2.849, 1.0], [-0.12, 0.726, 1.781], [1.524, 1.249, 1.527], [-0.606, 0.917, -2.13], [0.144, -0.559, -1.486], [-2.07, -1.069, -1.334]],
 "forces": [[-5.043, 13.002, -0.199], [4.436, -8.485, -0.399], [0.22, 0.22, 4.991], [-3.41, -14.276, 1.615], [1.526, 15.551, -2.326], [-0.899, -4.441, -0.036], [6.464, 11.022, 8.127], [-1.515, -2.534, -2.458], [1.616, -5.932, 0.391], [0.784, 0.464, -1.911], [-0.672, -0.854, -1.153], [-0.341, 1.077, -2.086], [0.17, 1.412, -0.031], [-3.334, -6.225, -4.523]]}